**Conformers, computed (gas phase, atoms numbered as in the SMILES, hydrogens last, ±0.1 kcal/mol)**

**C=CC/C(CCl)=N/O**

conformer,shape,energy above the lowest (kcal/mol)
1,C1-C2-C3-C4 -114°; C2-C3-C4-C5 67°; C3-C4-C5-Cl6 71°; C4-N7-O8-H16 179°,0.00
2,C1-C2-C3-C4 -16°; C2-C3-C4-C5 -72°; C3-C4-C5-Cl6 -81°; C4-N7-O8-H16 -179°,0.72
3,C1-C2-C3-C4 -111°; C2-C3-C4-C5 -53°; C3-C4-C5-Cl6 -48°; C4-N7-O8-H16 -178°,0.87
4,C1-C2-C3-C4 -119°; C2-C3-C4-C5 57°; C3-C4-C5-Cl6 -98°; C4-N7-O8-H16 180°,1.04
5,C1-C2-C3-C4 124°; C2-C3-C4-C5 174°; C3-C4-C5-Cl6 -80°; C4-N7-O8-H16 179°,1.54

**C=CC/C(CCl)=N\O**

conformer,shape,energy above the lowest (kcal/mol)
1,C1-C2-C3-C4 114°; C2-C3-C4-C5 -90°; C3-C4-C5-Cl6 -67°; C4-N7-O8-H16 178°,0.00
2,C1-C2-C3-C4 -12°; C2-C3-C4-C5 -86°; C3-C4-C5-Cl6 -67°; C4-N7-O8-H16 179°,0.51
3,C1-C2-C3-C4 -112°; C2-C3-C4-C5 -87°; C3-C4-C5-Cl6 -66°; C4-N7-O8-H16 179°,1.22

**C=C[C@H](O)C(=O)OCO**

conformer,shape,energy above the lowest (kcal/mol)
1,C1-C2-C3-O4 3°; C2-C3-O4-H14 -115°; C2-C3-C5-O6 118°; C3-C5-O7-C8 178°; C5-O7-C8-O9 68°; hydrogen bond O4-H···O6 2.06 Å; hydrogen bond O9-H···O6 2.25 Å,0.00
2,C1-C2-C3-O4 -1°; C2-C3-O4-H14 -82°; C2-C3-C5-O6 -75°; C3-C5-O7-C8 -178°; C5-O7-C8-O9 68°; hydrogen bond O9-H···O6 2.23 Å,2.07
3,C1-C2-C3-O4 1°; C2-C3-O4-H14 -87°; C2-C3-C5-O6 -74°; C3-C5-O7-C8 -175°; C5-O7-C8-O9 -68°; hydrogen bond O9-H···O6 2.23 Å,2.22
4,C1-C2-C3-O4 0°; C2-C3-O4-H14 -149°; C2-C3-C5-O6 -50°; C3-C5-O7-C8 180°; C5-O7-C8-O9 -68°; hydrogen bond O9-H···O6 2.23 Å,2.53
5,C1-C2-C3-O4 3°; C2-C3-O4-H14 -112°; C2-C3-C5-O6 115°; C3-C5-O7-C8 178°; C5-O7-C8-O9 -179°; hydrogen bond O4-H···O6 2.05 Å,3.28

**N#CCC(=O)CC(=O)c1ccc([N+](=O)[O-])cc1**

conformer,shape,energy above the lowest (kcal/mol)
1,C2-C3-C4-O5 -158°; C3-C4-C6-C7 60°; C4-C6-C7-O8 8°; C6-C7-C9-C10 178°; C11-C12-N13-O14 179°,0.00
2,C2-C3-C4-O5 -156°; C3-C4-C6-C7 61°; C4-C6-C7-O8 3°; C6-C7-C9-C10 0°; C11-C12-N13-O14 -1°,0.01
3,C2-C3-C4-O5 -120°; C3-C4-C6-C7 80°; C4-C6-C7-O8 -83°; C6-C7-C9-C10 -17°; C11-C12-N13-O14 0°,1.17
4,C2-C3-C4-O5 -7°; C3-C4-C6-C7 -80°; C4-C6-C7-O8 88°; C6-C7-C9-C10 15°; C11-C12-N13-O14 2°,1.65

**FC/C=C\c1cccc(CF)c1**

conformer,shape,energy above the lowest (kcal/mol)
1,F1-C2-C3-C4 -93°; C3-C4-C5-C6 -145°; C8-C9-C10-F11 87°,0.00
2,F1-C2-C3-C4 -94°; C3-C4-C5-C6 -142°; C8-C9-C10-F11 11°,0.06
3,F1-C2-C3-C4 -144°; C3-C4-C5-C6 145°; C8-C9-C10-F11 -174°,0.20
4,F1-C2-C3-C4 -95°; C3-C4-C5-C6 37°; C8-C9-C10-F11 -175°,0.25
5,F1-C2-C3-C4 -95°; C3-C4-C5-C6 37°; C8-C9-C10-F11 2°,0.41

**OCCCSCCl**

conformer,shape,energy above the lowest (kcal/mol)
1,H8-O1-C2-C3 -66°; O1-C2-C3-C4 78°; C2-C3-C4-S5 -58°; C3-C4-S5-C6 -59°; C4-S5-C6-Cl7 -61°,0.00
2,H8-O1-C2-C3 -179°; O1-C2-C3-C4 62°; C2-C3-C4-S5 -178°; C3-C4-S5-C6 -65°; C4-S5-C6-Cl7 -63°,0.94
3,H8-O1-C2-C3 177°; O1-C2-C3-C4 -60°; C2-C3-C4-S5 -68°; C3-C4-S5-C6 175°; C4-S5-C6-Cl7 69°,1.21
4,H8-O1-C2-C3 69°; O1-C2-C3-C4 62°; C2-C3-C4-S5 -174°; C3-C4-S5-C6 -61°; C4-S5-C6-Cl7 -61°,1.22
5,H8-O1-C2-C3 178°; O1-C2-C3-C4 -62°; C2-C3-C4-S5 -178°; C3-C4-S5-C6 -176°; C4-S5-C6-Cl7 -69°,1.34